# Computed reaction enthalpies from bond strengths (isolated molecules, 298.15 K, bond dissociation enthalpies in kJ/mol, ±1.9 kJ/mol)

NC#CCCCO + S -> OCCS + CC#CN
Broken: C-C in NC#CCCCO 325, S-H in S 380
Formed: C-S in OCCS 320, C-H in CC#CN 372
ΔH = 705 - 692 = 13 kJ/mol

NC(=O)CC#CCC(=O)O + F -> NC(=O)CF + C#CCC(=O)O
Broken: C-C in NC(=O)CC#CCC(=O)O 526, F-H in F 570
Formed: C-F in NC(=O)CF 455, C-H in C#CCC(=O)O 560
ΔH = 1096 - 1015 = 81 kJ/mol

NCC#CC1CO1 + C -> CC#CCN + C1CO1
Broken: C-C in NCC#CC1CO1 535, C-H in C 438
Formed: C-C in CC#CCN 523, C-H in C1CO1 435
ΔH = 973 - 958 = 15 kJ/mol

NCC#CCCl + N -> NCC#CC(N)Cl + [H][H]
Broken: C-H in NCC#CCCl 364, N-H in N 449
Formed: C-N in NCC#CC(N)Cl 322, H-H in [H][H] 435
ΔH = 813 - 757 = 56 kJ/mol